Calculated bond strengths of N#CC(O)CC(N)=O (gas phase, 298.15 K, machine-learned potential, ±0.5 kcal/mol):

bond	radicals formed	bond dissociation enthalpy (kcal/mol)
C-C	N#C[CH]O + [CH2]C(N)=O	77.4
C-H	N#C[C](O)CC(N)=O + hydrogen atom, [H]	85.1
C-O	N#C[CH]CC(N)=O + hydroxyl radical, [OH]	87.4
C-C	[CH2]C(O)C#N + N[C]=O	91.3
C-H	N#CC(O)[CH]C(N)=O + hydrogen atom, [H]	98.3
C-N	N#CC(O)C[C]=O + amino radical, [NH2]	102.3
O-H	N#CC([O])CC(N)=O + hydrogen atom, [H]	110.6
C-C	[C]#N + NC(=O)C[CH]O	112.0
N-H	N#CC(O)CC([NH])=O + hydrogen atom, [H]	114.1